## Torsional energies of CC(=O)[C@@H](C)Br, computed (gas phase, the rest relaxed at each angle, atoms numbered as in the SMILES, hydrogens last, ±0.1 kcal/mol)

C1-C2-C4-C5 angle (degrees),relative energy (kcal/mol)
0,3.8
60,3.0
120,2.1
180,0.1
240,1.5
300,0.7